# Conformers (calculated, isolated molecules, atoms numbered as in the SMILES, hydrogens last, ±0.1 kcal/mol)

## CO[C@@H]1CS[C@@H]2O[C@]12C(=O)Cc1nncn1C[N+](=O)[O-]

conformer	shape	relative energy (kcal/mol)
1	C1-O2-C3-C4 -78°; O7-C8-C9-O10 -175°; C8-C9-C11-C12 56°; C9-C11-C12-N13 61°; C15-N16-C17-N18 106°	0.00
2	C1-O2-C3-C4 -76°; O7-C8-C9-O10 -176°; C8-C9-C11-C12 -175°; C9-C11-C12-N13 123°; C15-N16-C17-N18 103°	0.67
3	C1-O2-C3-C4 -74°; O7-C8-C9-O10 -175°; C8-C9-C11-C12 -81°; C9-C11-C12-N13 118°; C15-N16-C17-N18 92°	1.90
4	C1-O2-C3-C4 -84°; O7-C8-C9-O10 112°; C8-C9-C11-C12 -121°; C9-C11-C12-N13 104°; C15-N16-C17-N18 94°	3.26

## CO[C@@H]1CS[C@H]2O[C@]21C(=O)Cc1nncn1C[N+](=O)[O-]

conformer	shape	relative energy (kcal/mol)
1	C1-O2-C3-C4 -91°; O7-C8-C9-O10 134°; C8-C9-C11-C12 -87°; C9-C11-C12-N13 107°; C15-N16-C17-N18 93°	0.00
2	C1-O2-C3-C4 -81°; O7-C8-C9-O10 50°; C8-C9-C11-C12 49°; C9-C11-C12-N13 76°; C15-N16-C17-N18 102°	2.10
3	C1-O2-C3-C4 -82°; O7-C8-C9-O10 -42°; C8-C9-C11-C12 -153°; C9-C11-C12-N13 114°; C15-N16-C17-N18 98°	2.20
4	C1-O2-C3-C4 -76°; O7-C8-C9-O10 76°; C8-C9-C11-C12 -173°; C9-C11-C12-N13 -123°; C15-N16-C17-N18 -103°	2.22
5	C1-O2-C3-C4 -79°; O7-C8-C9-O10 43°; C8-C9-C11-C12 -177°; C9-C11-C12-N13 122°; C15-N16-C17-N18 103°	4.32

## S[C@@H]1C[C@H]1Oc1ccccc1

conformer	shape	relative energy (kcal/mol)
1	H12-S1-C2-C3 150°; C3-C4-O5-C6 152°; C4-O5-C6-C7 -180°	0.00
2	H12-S1-C2-C3 -68°; C3-C4-O5-C6 154°; C4-O5-C6-C7 175°	0.20
3	H12-S1-C2-C3 144°; C3-C4-O5-C6 -82°; C4-O5-C6-C7 180°	0.70
4	H12-S1-C2-C3 -69°; C3-C4-O5-C6 -82°; C4-O5-C6-C7 -179°	0.89
5	H12-S1-C2-C3 33°; C3-C4-O5-C6 151°; C4-O5-C6-C7 175°	1.75

## C=C[C@@H](C[C@H](C=C)C(C)(C)C)C(=C)C

conformer	shape	relative energy (kcal/mol)
1	C1-C2-C3-C4 126°; C2-C3-C4-C5 -63°; C3-C4-C5-C6 -62°; C4-C5-C6-C7 121°; C4-C5-C8-C9 -59°	0.00
2	C1-C2-C3-C4 122°; C2-C3-C4-C5 -71°; C3-C4-C5-C6 -70°; C4-C5-C6-C7 -19°; C4-C5-C8-C9 54°	0.98
3	C1-C2-C3-C4 -5°; C2-C3-C4-C5 -174°; C3-C4-C5-C6 -125°; C4-C5-C6-C7 117°; C4-C5-C8-C9 65°	1.15
4	C1-C2-C3-C4 119°; C2-C3-C4-C5 -178°; C3-C4-C5-C6 -132°; C4-C5-C6-C7 119°; C4-C5-C8-C9 -172°	1.36
5	C1-C2-C3-C4 -108°; C2-C3-C4-C5 -170°; C3-C4-C5-C6 -136°; C4-C5-C6-C7 122°; C4-C5-C8-C9 69°	2.09

## C=C[C@H](C[C@H](C=C)C(=C)C)C(C)(C)C

conformer	shape	relative energy (kcal/mol)
1	C1-C2-C3-C4 -117°; C2-C3-C4-C5 67°; C3-C4-C5-C6 -178°; C4-C5-C6-C7 117°; C4-C5-C8-C9 -125°	0.00
2	C1-C2-C3-C4 20°; C2-C3-C4-C5 70°; C3-C4-C5-C6 -178°; C4-C5-C6-C7 -1°; C4-C5-C8-C9 72°	2.73
3	C1-C2-C3-C4 -116°; C2-C3-C4-C5 64°; C3-C4-C5-C6 -91°; C4-C5-C6-C7 -147°; C4-C5-C8-C9 -123°	3.46
4	C1-C2-C3-C4 25°; C2-C3-C4-C5 130°; C3-C4-C5-C6 -67°; C4-C5-C6-C7 120°; C4-C5-C8-C9 17°	3.50

## OB(O)c1cccc(/C=C/Cc2ccccc2)c1

conformer	shape	relative energy (kcal/mol)
1	H19-O1-B2-O3 0°; O1-B2-O3-H20 -179°; O1-B2-C4-C5 -178°; C7-C8-C9-C10 -2°; C9-C10-C11-C12 118°	0.00
2	H19-O1-B2-O3 178°; O1-B2-O3-H20 0°; O1-B2-C4-C5 175°; C7-C8-C9-C10 -7°; C9-C10-C11-C12 -118°	0.10
3	H19-O1-B2-O3 0°; O1-B2-O3-H20 0°; O1-B2-C4-C5 180°; C7-C8-C9-C10 4°; C9-C10-C11-C12 -117°	2.07
4	H19-O1-B2-O3 0°; O1-B2-O3-H20 0°; O1-B2-C4-C5 2°; C7-C8-C9-C10 -167°; C9-C10-C11-C12 118°	2.12
5	H19-O1-B2-O3 175°; O1-B2-O3-H20 175°; O1-B2-C4-C5 150°; C7-C8-C9-C10 176°; C9-C10-C11-C12 120°	2.61